**Calculated reaction enthalpies from bond strengths (gas phase, 298.15 K, bond dissociation enthalpies in kJ/mol, from a machine-learned potential, ±2 kJ/mol)**

S=CC1CO1 + chloromethane (CCl) -> methane (C) + S=CC1OC1Cl; broken H-C in S=CC1CO1 432, C-Cl in chloromethane (CCl) 350; formed H-C in methane (C) 438, C-Cl in S=CC1OC1Cl 365; ΔH 782 - 803 = -21 kJ/mol

COCC(N)(O)[N+](=O)[O-] + water (O) -> hydrogen peroxide (OO) + COCC(N)[N+](=O)[O-]; broken O-C in COCC(N)(O)[N+](=O)[O-] 352, O-H in water (O) 496; formed O-O in hydrogen peroxide (OO) 210, C-H in COCC(N)[N+](=O)[O-] 345; ΔH 848 - 555 = 293 kJ/mol

C=C(C(F)F)C1CC1 + chloromethane (CCl) -> CC=C(C(F)F)C1CC1 + hydrogen chloride (Cl); broken C-H in C=C(C(F)F)C1CC1 471, C-Cl in chloromethane (CCl) 350; formed C-C in CC=C(C(F)F)C1CC1 427, H-Cl in hydrogen chloride (Cl) 431; ΔH 821 - 858 = -37 kJ/mol